Conformers, calculated (gas phase, atoms numbered as in the SMILES, hydrogens last, machine-learned potential, ±0.1 kcal/mol)

**CC(=O)N(C(=O)[C@@H]1C[C@H](F)C[C@H](S(N)(=O)=O)C1)c1cn[nH]c1**

conformer  shape                                                                                                                                                                  ΔE (kcal/mol)
1          C1-C2-N4-C5 8°; C2-N4-C5-O6 7°; N4-C5-C7-C8 -159°; C11-C12-S13-N14 -62°; C12-S13-N14-H33 -119°; C5 on C7 equatorial; F10 on C9 equatorial; S13 on C12 equatorial       0.00
2          C1-C2-N4-C5 -180°; C2-N4-C5-O6 -169°; N4-C5-C7-C8 -170°; C11-C12-S13-N14 62°; C12-S13-N14-H33 -117°; C5 on C7 equatorial; F10 on C9 equatorial; S13 on C12 equatorial  0.53
3          C1-C2-N4-C5 175°; C2-N4-C5-O6 -180°; N4-C5-C7-C8 -158°; C11-C12-S13-N14 -61°; C12-S13-N14-H33 115°; C5 on C7 equatorial; F10 on C9 equatorial; S13 on C12 equatorial   0.74
4          C1-C2-N4-C5 12°; C2-N4-C5-O6 7°; N4-C5-C7-C8 -152°; C11-C12-S13-N14 -62°; C12-S13-N14-H33 115°; C5 on C7 equatorial; F10 on C9 equatorial; S13 on C12 equatorial       0.83

**CC(=O)N(C(=O)CP(C)C)c1cnsc1NO**

conformer  shape                                                                                                                         ΔE (kcal/mol)
1          C1-C2-N4-C5 178°; C2-N4-C5-O6 171°; N4-C5-C7-P8 -73°; C5-C7-P8-C9 -85°; C2-N4-C11-C12 -91°                                    0.00
2          C1-C2-N4-C5 1°; C2-N4-C5-O6 -23°; N4-C5-C7-P8 -98°; C5-C7-P8-C9 42°; C2-N4-C11-C12 125°; hydrogen bond N16-H···O3 2.04 Å      0.49
3          C1-C2-N4-C5 8°; C2-N4-C5-O6 27°; N4-C5-C7-P8 84°; C5-C7-P8-C9 -97°; C2-N4-C11-C12 -130°; hydrogen bond N16-H···O3 1.98 Å      4.08
4          C1-C2-N4-C5 3°; C2-N4-C5-O6 29°; N4-C5-C7-P8 96°; C5-C7-P8-C9 83°; C2-N4-C11-C12 -128°; hydrogen bond N16-H···O3 2.03 Å       4.23
5          C1-C2-N4-C5 -154°; C2-N4-C5-O6 -176°; N4-C5-C7-P8 135°; C5-C7-P8-C9 -40°; C2-N4-C11-C12 52°; hydrogen bond N16-H···O6 2.09 Å  4.83